## Conformers, computed (isolated molecules, atoms numbered as in the SMILES, hydrogens last, machine-learned potential, ±0.4 kJ/mol)

### S[C@H]1CCCC[C@H]1CS[C@H]1CC[C@@H]2CCCC[C@@H]2C1

conformer: shape, relative energy (kJ/mol)
1: H20-S1-C2-C3 -56°; C6-C7-C8-S9 71°; C7-C8-S9-C10 167°; C8-S9-C10-C11 159°; S1 on C2 equatorial; C8 on C7 axial; S9 on C10 axial; C14 on C13 axial; C17 on C18 equatorial; C12 on C13 equatorial; C19 on C18 axial, 0.0
2: H20-S1-C2-C3 66°; C6-C7-C8-S9 -70°; C7-C8-S9-C10 -76°; C8-S9-C10-C11 165°, 13.4
3: H20-S1-C2-C3 -51°; C6-C7-C8-S9 -59°; C7-C8-S9-C10 -85°; C8-S9-C10-C11 -64°, 16.8
4: H20-S1-C2-C3 69°; C6-C7-C8-S9 -174°; C7-C8-S9-C10 -132°; C8-S9-C10-C11 166°, 19.1
5: H20-S1-C2-C3 -56°; C6-C7-C8-S9 -67°; C7-C8-S9-C10 99°; C8-S9-C10-C11 78°, 21.6

### S[C@H]1CCCC[C@H]1CS[C@@H]1CC[C@H]2CCCC[C@@H]2C1

1: H20-S1-C2-C3 65°; C6-C7-C8-S9 -62°; C7-C8-S9-C10 95°; C8-S9-C10-C11 -174°; S1 on C2 equatorial; C8 on C7 axial; S9 on C10 equatorial; C14 on C13 equatorial; C17 on C18 equatorial; C12 on C13 equatorial; C19 on C18 equatorial, 0.0
2: H20-S1-C2-C3 -60°; C6-C7-C8-S9 65°; C7-C8-S9-C10 167°; C8-S9-C10-C11 -169°, 19.2
3: H20-S1-C2-C3 -54°; C6-C7-C8-S9 180°; C7-C8-S9-C10 97°; C8-S9-C10-C11 72°, 21.5
4: H20-S1-C2-C3 -51°; C6-C7-C8-S9 -57°; C7-C8-S9-C10 -59°; C8-S9-C10-C11 -53°, 21.7
5: H20-S1-C2-C3 -57°; C6-C7-C8-S9 -171°; C7-C8-S9-C10 -160°; C8-S9-C10-C11 73°, 24.7

### S[C@H]1CCCCC[C@H]1Cn1ccc(Cl)n1

1: H16-S1-C2-C3 148°; C7-C8-C9-N10 -176°; C8-C9-N10-C11 79°, 0.0
2: H16-S1-C2-C3 75°; C7-C8-C9-N10 -173°; C8-C9-N10-C11 -116°, 0.8
3: H16-S1-C2-C3 159°; C7-C8-C9-N10 -64°; C8-C9-N10-C11 117°, 3.5
4: H16-S1-C2-C3 -63°; C7-C8-C9-N10 -60°; C8-C9-N10-C11 113°, 5.1
5: H16-S1-C2-C3 147°; C7-C8-C9-N10 73°; C8-C9-N10-C11 -87°, 7.3

### SC1CCCCCCC1

1: H10-S1-C2-C3 72°, 0.0
2: H10-S1-C2-C3 -60°, 0.6
3: H10-S1-C2-C3 -175°, 1.2
4: H10-S1-C2-C3 -46°, 7.5
5: H10-S1-C2-C3 60°, 7.9

### S[C@H]1CCCN[C@H]1COc1nncc2ccccc12

1: H20-S1-C2-C3 -82°; N6-C7-C8-O9 -113°; C7-C8-O9-C10 74°; C8-O9-C10-N11 -4°; S1 on C2 axial; C8 on C7 equatorial; hydrogen bond N6-H···N11 2.19 Å, 0.0
2: H20-S1-C2-C3 -81°; N6-C7-C8-O9 -66°; C7-C8-O9-C10 179°; C8-O9-C10-N11 1°; S1 on C2 axial; C8 on C7 equatorial, 2.3
3: H20-S1-C2-C3 88°; N6-C7-C8-O9 -66°; C7-C8-O9-C10 -83°; C8-O9-C10-N11 1°; S1 on C2 axial; C8 on C7 equatorial, 6.3
4: H20-S1-C2-C3 147°; N6-C7-C8-O9 -65°; C7-C8-O9-C10 -180°; C8-O9-C10-N11 1°; S1 on C2 axial; C8 on C7 equatorial, 11.6
5: H20-S1-C2-C3 176°; N6-C7-C8-O9 -71°; C7-C8-O9-C10 105°; C8-O9-C10-N11 -2°; S1 on C2 equatorial; C8 on C7 axial, 15.2

### S[C@H]1CCCN[C@@H]1COc1nncc2ccccc12

1: H20-S1-C2-C3 -57°; N6-C7-C8-O9 62°; C7-C8-O9-C10 180°; C8-O9-C10-N11 2°; S1 on C2 equatorial; C8 on C7 equatorial, 0.0
2: H20-S1-C2-C3 -82°; N6-C7-C8-O9 59°; C7-C8-O9-C10 -179°; C8-O9-C10-N11 1°; S1 on C2 axial; C8 on C7 axial, 7.2
3: H20-S1-C2-C3 177°; N6-C7-C8-O9 162°; C7-C8-O9-C10 -180°; C8-O9-C10-N11 3°; S1 on C2 equatorial; C8 on C7 equatorial, 9.0
4: H20-S1-C2-C3 -82°; N6-C7-C8-O9 70°; C7-C8-O9-C10 -106°; C8-O9-C10-N11 2°; S1 on C2 axial; C8 on C7 axial, 9.6
5: H20-S1-C2-C3 168°; N6-C7-C8-O9 65°; C7-C8-O9-C10 78°; C8-O9-C10-N11 4°; S1 on C2 axial; C8 on C7 axial, 14.7